Computed acidities (isolated molecules, 298.15 K, machine-learned potential, ±2 kJ/mol)

CCc1cscc1OC(C)=O

| ion formed | atom | deprotonation enthalpy (kJ/mol) |
| --- | --- | --- |
| [CH2-]C(=O)Oc1cscc1CC | C | 1511 |

CN(C)c1cscc1N

| ion formed | atom | deprotonation enthalpy (kJ/mol) |
| --- | --- | --- |
| CN(C)c1cscc1[NH-] | N | 1544 |